Reaction enthalpies from bond strengths (calculated, gas phase, 298.15 K, bond dissociation enthalpies in kJ/mol, machine-learned potential, ±2 kJ/mol)

COC1CC(c2ccccc2)C(=O)O1 + [H][H] → c1ccccc1 + COC1CCC(=O)O1: ΔH -30 kJ/mol
  broken: C-C in COC1CC(c2ccccc2)C(=O)O1 406, H-H in [H][H] 435
  formed: C-H in c1ccccc1 471, C-H in COC1CCC(=O)O1 400